Isomers of C9H13NO2 (calculated, gas phase, 298.15 K, ±0.2 kcal/mol)

isomer,ΔH relative to the lowest isomer listed (kcal/mol)
C=C/C=C/N[C@@H](C=C)CC(=O)O,0.0
C=C/C=C\N[C@@H](C=C)CC(=O)O,0.4